Conformers (calculated, gas phase, atoms numbered as in the SMILES, hydrogens last, ±0.004 eV)

CC(=O)C[C@H](Br)CN

| conformer | shape | energy above the lowest (eV) |
| --- | --- | --- |
| 1 | C1-C2-C4-C5 -167°; C2-C4-C5-Br6 -171°; C4-C5-C7-N8 53°; C5-C7-N8-H17 -171° | 0.000 |
| 2 | C1-C2-C4-C5 -173°; C2-C4-C5-Br6 -165°; C4-C5-C7-N8 -177°; C5-C7-N8-H17 61° | 0.033 |
| 3 | C1-C2-C4-C5 -109°; C2-C4-C5-Br6 69°; C4-C5-C7-N8 -55°; C5-C7-N8-H17 -155° | 0.037 |
| 4 | C1-C2-C4-C5 144°; C2-C4-C5-Br6 -70°; C4-C5-C7-N8 54°; C5-C7-N8-H17 -173° | 0.042 |
| 5 | C1-C2-C4-C5 -172°; C2-C4-C5-Br6 -169°; C4-C5-C7-N8 58°; C5-C7-N8-H17 54° | 0.062 |

CC(=O)C[C@H](Br)CO

| conformer | shape | energy above the lowest (eV) |
| --- | --- | --- |
| 1 | C1-C2-C4-C5 -110°; C2-C4-C5-Br6 72°; C4-C5-C7-O8 -49°; C5-C7-O8-H17 81°; hydrogen bond O8-H···O3 2.08 Å | 0.000 |
| 2 | C1-C2-C4-C5 -169°; C2-C4-C5-Br6 -169°; C4-C5-C7-O8 56°; C5-C7-O8-H17 65° | 0.001 |
| 3 | C1-C2-C4-C5 149°; C2-C4-C5-Br6 -70°; C4-C5-C7-O8 56°; C5-C7-O8-H17 63° | 0.036 |
| 4 | C1-C2-C4-C5 -161°; C2-C4-C5-Br6 -160°; C4-C5-C7-O8 -49°; C5-C7-O8-H17 -54° | 0.038 |
| 5 | C1-C2-C4-C5 -176°; C2-C4-C5-Br6 -167°; C4-C5-C7-O8 -178°; C5-C7-O8-H17 -60° | 0.052 |

CC(=O)C[C@H](Br)Cc1ccc([N+](=O)[O-])cc1

| conformer | shape | energy above the lowest (eV) |
| --- | --- | --- |
| 1 | C1-C2-C4-C5 -168°; C2-C4-C5-Br6 -174°; C4-C5-C7-C8 45°; C5-C7-C8-C9 -95°; C10-C11-N12-O13 -179° | 0.000 |
| 2 | C1-C2-C4-C5 -176°; C2-C4-C5-Br6 -166°; C4-C5-C7-C8 -169°; C5-C7-C8-C9 -103°; C10-C11-N12-O13 -180° | 0.002 |
| 3 | C1-C2-C4-C5 -117°; C2-C4-C5-Br6 60°; C4-C5-C7-C8 -63°; C5-C7-C8-C9 -77°; C10-C11-N12-O13 -179° | 0.024 |
| 4 | C1-C2-C4-C5 144°; C2-C4-C5-Br6 -70°; C4-C5-C7-C8 -64°; C5-C7-C8-C9 -69°; C10-C11-N12-O13 -179° | 0.042 |

CC(=O)C[C@H](Br)NC(C)=O

| conformer | shape | energy above the lowest (eV) |
| --- | --- | --- |
| 1 | C1-C2-C4-C5 -133°; C2-C4-C5-Br6 64°; C4-C5-N7-C8 -157°; C5-N7-C8-C9 -171°; hydrogen bond N7-H···O3 2.07 Å | 0.000 |
| 2 | C1-C2-C4-C5 -132°; C2-C4-C5-Br6 64°; C4-C5-N7-C8 -155°; C5-N7-C8-C9 -172°; hydrogen bond N7-H···O3 2.06 Å | 0.002 |
| 3 | C1-C2-C4-C5 -131°; C2-C4-C5-Br6 64°; C4-C5-N7-C8 -163°; C5-N7-C8-C9 13°; hydrogen bond N7-H···O3 2.08 Å | 0.126 |
| 4 | C1-C2-C4-C5 -155°; C2-C4-C5-Br6 178°; C4-C5-N7-C8 30°; C5-N7-C8-C9 176° | 0.150 |

CC(=O)C[C@H](Br)[S@](C)=O

| conformer | shape | energy above the lowest (eV) |
| --- | --- | --- |
| 1 | C1-C2-C4-C5 166°; C2-C4-C5-Br6 -80°; C4-C5-S7-C8 60° | 0.000 |
| 2 | C1-C2-C4-C5 -166°; C2-C4-C5-Br6 -164°; C4-C5-S7-C8 180° | 0.030 |
| 3 | C1-C2-C4-C5 152°; C2-C4-C5-Br6 -71°; C4-C5-S7-C8 177° | 0.036 |
| 4 | C1-C2-C4-C5 -140°; C2-C4-C5-Br6 -156°; C4-C5-S7-C8 73° | 0.041 |
| 5 | C1-C2-C4-C5 60°; C2-C4-C5-Br6 176°; C4-C5-S7-C8 47° | 0.072 |

CC(=O)C[C@H](Br)[S@@](C)=O

| conformer | shape | energy above the lowest (eV) |
| --- | --- | --- |
| 1 | C1-C2-C4-C5 164°; C2-C4-C5-Br6 -75°; C4-C5-S7-C8 -165° | 0.000 |
| 2 | C1-C2-C4-C5 -140°; C2-C4-C5-Br6 -160°; C4-C5-S7-C8 -155° | 0.004 |
| 3 | C1-C2-C4-C5 -151°; C2-C4-C5-Br6 -170°; C4-C5-S7-C8 -121° | 0.020 |
| 4 | C1-C2-C4-C5 147°; C2-C4-C5-Br6 -74°; C4-C5-S7-C8 -81° | 0.119 |